**Electron affinities of radicals (calculated, gas phase, 298.15 K, ±0.5 kcal/mol)**

radical	anion	electron affinity (kcal/mol)
[CH2]C(=O)C1CCCC1=O	[CH2-]C(=O)C1CCCC1=O	49.6
CC(=O)[C]1CCCC1=O	CC(=O)[C-]1CCCC1=O	60.9
CC(=O)C1CC[CH]C1=O	CC(=O)C1CC[CH-]C1=O	47.2
CC#CC[C](F)C#N	CC#CC[C-](F)C#N	36.4